# Computed bonds broken and formed (isolated molecules, 298.15 K, bond dissociation enthalpies in kJ/mol, ±2 kJ/mol)

OCCC1CS1 + CCl -> C + OCCC1SC1Cl: ΔH -13 kJ/mol
  broken: H-C in OCCC1CS1 424, C-Cl in CCl 350
  formed: H-C in C 438, C-Cl in OCCC1SC1Cl 349

c1coc(C2CS2)c1 + OO -> Oc1ccco1 + OC1CS1: ΔH -216 kJ/mol
  broken: C-C in c1coc(C2CS2)c1 476, O-O in OO 210
  formed: C-O in Oc1ccco1 494, C-O in OC1CS1 408